Bond dissociation enthalpies of CC(C)(C)CNC(=O)OCc1ccccc1, calculated (isolated molecules, 298.15 K, ±3 kJ/mol):

{"bond": "C-H", "radicals_formed": "CC(C)(C)CNC(=O)OCc1cc[c]cc1 + [H]", "bond_dissociation_enthalpy_kj_per_mol": 471.4}
{"bond": "C-H", "radicals_formed": "CC(C)(C)CNC(=O)OCc1[c]cccc1 + [H]", "bond_dissociation_enthalpy_kj_per_mol": 471.3}
{"bond": "C-H", "radicals_formed": "CC(C)(C)CNC(=O)OCc1c[c]ccc1 + [H]", "bond_dissociation_enthalpy_kj_per_mol": 471.0}
{"bond": "N-H", "radicals_formed": "CC(C)(C)C[N]C(=O)OCc1ccccc1 + [H]", "bond_dissociation_enthalpy_kj_per_mol": 450.2}
{"bond": "C-H", "radicals_formed": "[CH2]C(C)(C)CNC(=O)OCc1ccccc1 + [H]", "bond_dissociation_enthalpy_kj_per_mol": 429.6}
{"bond": "C-N", "radicals_formed": "CC(C)(C)C[NH] + O=[C]OCc1ccccc1", "bond_dissociation_enthalpy_kj_per_mol": 427.1}
{"bond": "C-C", "radicals_formed": "[CH2]OC(=O)NCC(C)(C)C + [c]1ccccc1", "bond_dissociation_enthalpy_kj_per_mol": 426.9}
{"bond": "C-O", "radicals_formed": "CC(C)(C)CN[C]=O + [O]Cc1ccccc1", "bond_dissociation_enthalpy_kj_per_mol": 417.7}
{"bond": "C-N", "radicals_formed": "[CH2]C(C)(C)C + [NH]C(=O)OCc1ccccc1", "bond_dissociation_enthalpy_kj_per_mol": 411.4}
{"bond": "C-H", "radicals_formed": "CC(C)(C)[CH]NC(=O)OCc1ccccc1 + [H]", "bond_dissociation_enthalpy_kj_per_mol": 399.5}
{"bond": "C-C", "radicals_formed": "[CH3] + C[C](C)CNC(=O)OCc1ccccc1", "bond_dissociation_enthalpy_kj_per_mol": 371.0}
{"bond": "C-H", "radicals_formed": "CC(C)(C)CNC(=O)O[CH]c1ccccc1 + [H]", "bond_dissociation_enthalpy_kj_per_mol": 360.9}
{"bond": "C-C", "radicals_formed": "C[C](C)C + [CH2]NC(=O)OCc1ccccc1", "bond_dissociation_enthalpy_kj_per_mol": 344.7}
{"bond": "C-O", "radicals_formed": "CC(C)(C)CNC([O])=O + [CH2]c1ccccc1", "bond_dissociation_enthalpy_kj_per_mol": 320.8}